## Enthalpies of isomers of C11H11ClN2O (computed, gas phase, 298.15 K, ±0.011 eV)

isomer: ΔH relative to the lowest isomer listed (eV)
CC(=O)N/C=C\C=N\c1ccc(Cl)cc1: 0.000
CC(=O)N/C=C/C=N/c1ccc(Cl)cc1: 0.110
CC(=O)N/C=C/C=N\c1ccc(Cl)cc1: 0.214
CC(=O)N/C=C\C=N/c1ccc(Cl)cc1: 0.279